Reaction enthalpies from bond strengths (computed, gas phase, 298.15 K, bond dissociation enthalpies in kJ/mol, ±2 kJ/mol):

OC1CCC(C(F)(F)F)CC1O + N -> NC(F)(F)F + OC1CCCCC1O; broken C-C in OC1CCC(C(F)(F)F)CC1O 420, N-H in N 449; formed C-N in NC(F)(F)F 436, C-H in OC1CCCCC1O 415; ΔH 869 - 851 = 18 kJ/mol